Enthalpies of isomers (computed, isolated molecules, 298.15 K):

C13H14FN5O3 (±0.3 kcal/mol)

| isomer | ΔH relative to the lowest isomer listed (kcal/mol) |
| --- | --- |
| O=C(Nc1ccc2cnc(NO)nc2c1)[C@H]1NC[C@H](F)[C@@H]1O | 2.9 |
| O=C(Nc1ccc2cnc(NO)nc2c1)[C@H]1NC[C@@H](F)[C@@H]1O | 2.7 |
| O=C(Nc1ccc2cnc(NO)nc2c1)[C@H]1NC[C@@H](F)[C@H]1O | 2.7 |
| O=C(Nc1ccc2cnc(NO)nc2c1)[C@H]1NC[C@H](F)[C@H]1O | 0.0 |

C13H24O2 (±0.7 kcal/mol)

| isomer | ΔH relative to the lowest isomer listed (kcal/mol) |
| --- | --- |
| CO[C@H]1CCC[C@H]2OC[C@@H](C(C)(C)C)[C@@H]21 | 8.8 |
| C[C@]12CCCC[C@H]1C[C@@H](CCO)CCO2 | 0.0 |

C6H9ClO2 (±0.19 kcal/mol)

| isomer | ΔH relative to the lowest isomer listed (kcal/mol) |
| --- | --- |
| C[C@H](O)/C=C\C(=O)CCl | 0.5 |
| C[C@H](O)/C=C/C(=O)CCl | 0.0 |

C7H10O2 (±0.4 kcal/mol)

| isomer | ΔH relative to the lowest isomer listed (kcal/mol) |
| --- | --- |
| C#CC[C@H](CC=O)OC | 36.0 |
| CCC=C=CCC(=O)O | 0.0 |

C6H8BNO2 (±0.5 kcal/mol)

| isomer | ΔH relative to the lowest isomer listed (kcal/mol) |
| --- | --- |
| C#CC/N=C/C=C/B(O)O | 71.5 |
| N#CCC1=C[C@H](B(O)O)C1 | 44.4 |
| N#CC1=CCC[C@H]1B(O)O | 18.4 |
| COB(O)c1ccccn1 | 16.3 |
| Nc1cccc(B(O)O)c1 | 1.3 |
| Cc1ccnc(B(O)O)c1 | 0.0 |

C16H27ClO2 (±0.3 kcal/mol)

| isomer | ΔH relative to the lowest isomer listed (kcal/mol) |
| --- | --- |
| Cl[C@H]1C[C@H](CC[C@@H]2CCOC2)C[C@H]2CCOCC[C@H]21 | 1.9 |
| Cl[C@H]1C[C@H](CC[C@H]2CCOC2)C[C@H]2CCOCC[C@H]21 | 1.8 |
| Cl[C@H]1C[C@H](CC[C@@H]2CCOC2)C[C@H]2CCOCC[C@@H]21 | 0.8 |
| Cl[C@H]1C[C@H](CC[C@H]2CCOC2)C[C@@H]2CCOCC[C@@H]21 | 0.0 |